**Computed geometry (gas phase, Å, at the energy minimum)**

C=C[C@@]1(Cl)CCCN[C@@H]1OCC, C9H16ClNO:

28
C=C[C@@]1(Cl)CCCN[C@@H]1OCC C9H16ClNO
C -2.9567 -0.8474 1.0268
C -1.6365 -1.0226 0.9975
C -0.7693 -0.8605 -0.2130
Cl 0.1065 -2.4359 -0.4253
C -1.5255 -0.5525 -1.5018
C -0.5917 -0.3184 -2.6838
C 0.4569 0.7334 -2.3365
N 1.1829 0.4322 -1.1045
C 0.2826 0.2435 0.0103
O 0.9906 -0.0424 1.1756
C 1.7262 1.0692 1.6739
C 2.4741 0.6105 2.9005
H -3.5295 -0.5843 0.1492
H -3.5026 -0.9727 1.9504
H -1.1007 -1.2889 1.8984
H -2.2272 -1.3605 -1.7064
H -2.1107 0.3549 -1.3232
H -1.1720 0.0009 -3.5509
H -0.0962 -1.2532 -2.9492
H -0.0259 1.7059 -2.2042
H 1.1815 0.8424 -3.1422
H 1.7104 -0.4283 -1.2169
H -0.2919 1.1763 0.1263
H 1.0282 1.8773 1.9209
H 2.4076 1.4332 0.9043
H 3.0415 1.4377 3.3246
H 3.1651 -0.1902 2.6446
H 1.7824 0.2403 3.6548

Rotational constants (GHz): 0.995, 0.654, 0.534

C=C[C@@]1(Cl)CCCN[C@H]1OCC, C9H16ClNO:

28
C=C[C@@]1(Cl)CCCN[C@H]1OCC C9H16ClNO
C -1.2410 -0.7223 2.8219
C -1.5511 -0.8529 1.5345
C -1.3453 0.1865 0.4791
Cl -3.0085 0.5766 -0.1568
C -0.6847 1.4718 0.9521
C -0.4554 2.4512 -0.1944
C 0.2962 1.7743 -1.3346
N -0.3333 0.5365 -1.7963
C -0.5752 -0.4014 -0.7245
O 0.6388 -0.8523 -0.1867
C 1.4093 -1.6286 -1.0954
C 2.6594 -2.0647 -0.3726
H -1.4259 -1.5309 3.5134
H -0.7963 0.1777 3.2205
H -1.9974 -1.7750 1.1786
H 0.2776 1.1854 1.3829
H -1.2876 1.9229 1.7399
H -1.4144 2.8252 -0.5564
H 0.1138 3.3091 0.1669
H 0.3877 2.4409 -2.1907
H 1.3070 1.5245 -1.0071
H -1.2066 0.7337 -2.2664
H -1.1528 -1.2386 -1.1346
H 1.6434 -1.0365 -1.9811
H 0.8191 -2.4944 -1.4161
H 3.2334 -1.1968 -0.0531
H 3.2829 -2.6688 -1.0301
H 2.4068 -2.6530 0.5071

Rotational constants (GHz): 1.052, 0.662, 0.533

O[C@@H]([C@@H]1CCc2nnc(F)nc21)[C@@]12NCCCC[C@H]1CCO2, C15H21FN4O2:

43
O[C@@H]([C@@H]1CCc2nnc(F)nc21)[C@@]12NCCCC[C@H]1CCO2 C15H21FN4O2
O -1.1589 1.7369 0.5395
C -0.4669 0.5914 0.0908
C 0.8679 1.0605 -0.4812
C 1.7205 1.9808 0.4246
C 2.3538 3.0556 -0.4901
C 1.4600 3.0499 -1.6910
N 1.4270 3.9397 -2.6604
N 0.5572 3.7180 -3.6637
C -0.1730 2.6285 -3.6001
F -1.0001 2.4515 -4.6131
N -0.2070 1.6738 -2.6731
C 0.6356 1.9171 -1.6924
C -0.3958 -0.4493 1.2246
N -1.7455 -0.5339 1.7714
C -2.7818 -1.1065 0.9095
C -2.5350 -2.4697 0.2498
C -1.5454 -2.4503 -0.9174
C -0.0549 -2.3656 -0.5345
C 0.2133 -1.8189 0.8591
C 1.6757 -1.6730 1.2628
C 1.5425 -0.8131 2.5082
O 0.4215 0.0439 2.2812
H -1.7057 1.4301 1.2779
H -1.0155 0.1422 -0.7434
H 1.4385 0.1891 -0.8123
H 2.4731 1.4248 0.9775
H 1.0539 2.4491 1.1437
H 2.4043 4.0353 -0.0208
H 3.3670 2.7832 -0.7920
H -1.6913 -1.0303 2.6515
H -3.0086 -0.3807 0.1245
H -3.6758 -1.1746 1.5293
H -2.2438 -3.2083 1.0014
H -3.5013 -2.7995 -0.1387
H -1.8099 -1.6121 -1.5652
H -1.6954 -3.3463 -1.5204
H 0.4797 -1.7756 -1.2818
H 0.3840 -3.3648 -0.5725
H -0.2318 -2.5146 1.5776
H 2.2574 -1.1659 0.4932
H 2.1490 -2.6320 1.4680
H 2.4088 -0.1850 2.7084
H 1.3528 -1.4315 3.3898

Rotational constants (GHz): 0.475, 0.208, 0.172